## Reaction thermochemistry, computed (gas phase, 298.15 K, ±0.4 kcal/mol)

reaction                                           type                                           heat of reaction (kcal/mol)  Gibbs energy of reaction (kcal/mol)  log10 K
N=CC=CBr + hydrogen bromide, Br → N=CC(Br)CBr      addition of hydrogen bromide to the C=C bond   -14.9                        -4.4                                 3.3
N=CC=CBr + hydrogen chloride, Cl → N=CCC(Cl)Br     addition of hydrogen chloride to the C=C bond  -10.2                        0.3                                  -0.2
N=CC=CBr + bromine, BrBr → N=CC(Br)C(Br)Br         addition of bromine to the C=C bond            -20.6                        -9.4                                 6.9
N=CC=CBr + hydrogen, [H][H] → N=CCCBr              hydrogenation of the C=C bond                  -28.0                        -19.7                                14.4
N=CC=CBr + water, O → N=CC(O)CBr                   addition of water to the C=C bond              -11.9                        -0.5                                 0.4
N=CC=CBr + methane, C → C=CBr + CC=N               exchange of groups with methane                7.0                          4.9                                  -3.6
N=CC=CBr + 1,3-butadiene, C=CC=C → N=CC1CC=CCC1Br  Diels-Alder reaction with 1,3-butadiene        -40.1                        -25.5                                18.7
N=CC=CBr + hydrogen bromide, Br → N=CCC(Br)Br      addition of hydrogen bromide to the C=C bond   -11.7                        -1.2                                 0.9